**Computed conformers (isolated molecules, atoms numbered as in the SMILES, hydrogens last, ±0.1 kcal/mol)**

**CP(C)[C@H](O)C(=O)Cc1ccco1**

conformer: shape | energy above the lowest (kcal/mol)
- 1: C1-P2-C4-O5 51°; P2-C4-O5-H21 -114°; P2-C4-C6-O7 115°; C4-C6-C8-C9 -42°; C6-C8-C9-C10 113°; hydrogen bond O5-H···O7 1.99 Å | 0.00
- 2: C1-P2-C4-O5 51°; P2-C4-O5-H21 -112°; P2-C4-C6-O7 113°; C4-C6-C8-C9 -71°; C6-C8-C9-C10 -93°; hydrogen bond O5-H···O7 2.00 Å | 0.92
- 3: C1-P2-C4-O5 50°; P2-C4-O5-H21 -113°; P2-C4-C6-O7 114°; C4-C6-C8-C9 -63°; C6-C8-C9-C10 -90°; hydrogen bond O5-H···O7 2.00 Å | 0.96
- 4: C1-P2-C4-O5 50°; P2-C4-O5-H21 -120°; P2-C4-C6-O7 121°; C4-C6-C8-C9 104°; C6-C8-C9-C10 37°; hydrogen bond O5-H···O7 1.98 Å | 1.13
- 5: C1-P2-C4-O5 55°; P2-C4-O5-H21 -115°; P2-C4-C6-O7 115°; C4-C6-C8-C9 140°; C6-C8-C9-C10 112°; hydrogen bond O5-H···O7 1.98 Å | 1.25

**N[C@H]1OC[C@H](Sc2cnncn2)C[C@H]1B(O)O**

- 1: H18-N1-C2-O3 -63°; C4-C5-S6-C7 156°; C5-S6-C7-C8 -180°; C13-C14-B15-O16 -84°; C14-B15-O16-H29 177°; N1 on C2 equatorial; S6 on C5 equatorial; B15 on C14 axial; hydrogen bond O17-H···O3 1.98 Å | 0.00
- 2: H18-N1-C2-O3 -34°; C4-C5-S6-C7 79°; C5-S6-C7-C8 178°; C13-C14-B15-O16 -178°; C14-B15-O16-H29 -4°; N1 on C2 equatorial; S6 on C5 equatorial; B15 on C14 axial; hydrogen bond O16-H···N1 2.14 Å | 0.46
- 3: H18-N1-C2-O3 53°; C4-C5-S6-C7 -164°; C5-S6-C7-C8 -149°; C13-C14-B15-O16 -69°; C14-B15-O16-H29 -1°; N1 on C2 axial; S6 on C5 axial; B15 on C14 equatorial; hydrogen bond O17-H···N1 2.01 Å | 6.96
- 4: H18-N1-C2-O3 60°; C4-C5-S6-C7 -167°; C5-S6-C7-C8 -113°; C13-C14-B15-O16 119°; C14-B15-O16-H29 -4°; hydrogen bond O16-H···N1 1.96 Å; hydrogen bond O17-H···N12 2.13 Å | 9.28
- 5: H18-N1-C2-O3 48°; C4-C5-S6-C7 167°; C5-S6-C7-C8 -83°; C13-C14-B15-O16 -167°; C14-B15-O16-H29 0°; N1 on C2 axial; S6 on C5 axial; B15 on C14 equatorial | 10.21

**N[C@H]1OC[C@H](Sc2cnncn2)C[C@@H]1B(O)O**

- 1: H18-N1-C2-O3 -57°; C4-C5-S6-C7 79°; C5-S6-C7-C8 179°; C13-C14-B15-O16 25°; C14-B15-O16-H29 -2°; N1 on C2 equatorial; S6 on C5 equatorial; B15 on C14 equatorial; hydrogen bond O17-H···N1 1.92 Å | 0.00
- 2: H18-N1-C2-O3 -58°; C4-C5-S6-C7 160°; C5-S6-C7-C8 179°; C13-C14-B15-O16 -58°; C14-B15-O16-H29 -179°; N1 on C2 equatorial; S6 on C5 equatorial; B15 on C14 equatorial | 2.18
- 3: H18-N1-C2-O3 170°; C4-C5-S6-C7 165°; C5-S6-C7-C8 -6°; C13-C14-B15-O16 55°; C14-B15-O16-H29 180°; N1 on C2 equatorial; S6 on C5 equatorial; B15 on C14 equatorial; hydrogen bond N1-H···O17 2.29 Å | 10.32
- 4: H18-N1-C2-O3 56°; C4-C5-S6-C7 167°; C5-S6-C7-C8 -90°; C13-C14-B15-O16 -62°; C14-B15-O16-H29 -179°; N1 on C2 equatorial; S6 on C5 equatorial; B15 on C14 equatorial | 10.77

**N[C@H]1OC[C@@H](Sc2cnncn2)C[C@H]1B(O)O**

- 1: H18-N1-C2-O3 -62°; C4-C5-S6-C7 68°; C5-S6-C7-C8 176°; C13-C14-B15-O16 -81°; C14-B15-O16-H29 177°; N1 on C2 axial; S6 on C5 equatorial; B15 on C14 equatorial; hydrogen bond O17-H···N1 1.93 Å | 0.00
- 2: H18-N1-C2-O3 -63°; C4-C5-S6-C7 -78°; C5-S6-C7-C8 179°; C13-C14-B15-O16 101°; C14-B15-O16-H29 0°; N1 on C2 axial; S6 on C5 equatorial; B15 on C14 equatorial; hydrogen bond O16-H···N1 1.92 Å | 3.05
- 3: H18-N1-C2-O3 -62°; C4-C5-S6-C7 68°; C5-S6-C7-C8 177°; C13-C14-B15-O16 -176°; C14-B15-O16-H29 -178°; N1 on C2 axial; S6 on C5 equatorial; B15 on C14 equatorial | 4.96
- 4: H18-N1-C2-O3 -61°; C4-C5-S6-C7 -165°; C5-S6-C7-C8 -176°; C13-C14-B15-O16 -49°; C14-B15-O16-H29 -177°; N1 on C2 equatorial; S6 on C5 axial; B15 on C14 axial; hydrogen bond N1-H···O17 2.14 Å | 5.28
- 5: H18-N1-C2-O3 -70°; C4-C5-S6-C7 -79°; C5-S6-C7-C8 179°; C13-C14-B15-O16 0°; C14-B15-O16-H29 1°; N1 on C2 axial; S6 on C5 equatorial; B15 on C14 equatorial | 7.68